## Calculated reaction thermochemistry (isolated molecules, 298.15 K, ±2 to 4 kJ/mol)

reaction: heat of reaction (kJ/mol)
- C=C(C)C(C)=O + water, O ⇌ CC(=O)C(C)(C)O: -53
- C#CCc1ccc(OC(C)=O)cc1 + water, O ⇌ C#CCc1ccc(O)cc1 + acetic acid, CC(=O)O: -6
- COC(=O)C1CCN(N)CC1 + chlorine, ClCl ⇌ COC(=O)C1(Cl)CCN(N)CC1 + hydrogen chloride, Cl: -123
- CCC(C)c1cccs1 + nitric acid, O[N+](=O)[O-] ⇌ CCC(C)c1cc([N+](=O)[O-])cs1 + water, O: -124
- O=[N+]([O-])C1CCNC1Cc1ccc2ncnnc2c1 + chlorine, ClCl ⇌ O=[N+]([O-])C1(Cl)CCNC1Cc1ccc2ncnnc2c1 + hydrogen chloride, Cl: -100
- BrC1CCN=N1 + hydrogen chloride, Cl ⇌ ClC1CCN=N1 + hydrogen bromide, Br: 9
- CSC[Si](C)(C)c1cncnc1P(C)C + nitric acid, O[N+](=O)[O-] ⇌ CSC[Si](C)(C)c1c([N+](=O)[O-])ncnc1P(C)C + water, O: -106
- NC(=O)c1cccc(NC(=O)CCO)c1 + methane, C ⇌ CC(=O)Nc1cccc(C(N)=O)c1 + ethanol, CCO: 21